**Computed enthalpies of isomers of C12H21NO2S2 (isolated molecules, 298.15 K, from a machine-learned potential, ±0.3 kcal/mol)**

isomer	relative enthalpy (kcal/mol)
CC(=O)[C@H]1C[C@H]2[C@@H](CNC[C@@]2(S)CCO)[C@@H]1S	0.0
CC(=O)[C@H]1C[C@@H]2[C@H](CNC[C@]2(S)CCO)[C@@H]1S	1.4
CC(=O)[C@H]1C[C@H]2[C@H](CNC[C@@]2(S)CCO)[C@H]1S	2.4
CC(=O)[C@H]1C[C@H]2[C@H](CNC[C@@]2(S)CCO)[C@@H]1S	3.4